Geometry (computed, gas phase, Å, at the energy minimum)

CN[C@@H]1C[C@@H](/C=N/O)[C@H](N(C)O)[C@@H](C(C)(C)C)C1, C13H27N3O2:

Rotational constants (GHz): 0.492, 0.340, 0.238

45
CN[C@@H]1C[C@@H](/C=N/O)[C@H](N(C)O)[C@@H](C(C)(C)C)C1
C -0.8105 -3.4097 -2.2010
N -0.2636 -2.0652 -2.1064
C 0.7989 -1.9214 -1.1159
C 0.3936 -2.2254 0.3218
C -0.6138 -1.2014 0.8541
C -0.9325 -1.5950 2.2593
N -2.0467 -2.1457 2.5305
O -2.1047 -2.4871 3.8953
C -0.0567 0.2364 0.7470
N -0.9684 1.2807 1.2200
C -1.2479 1.3235 2.6448
O -2.2285 1.1081 0.5556
C 0.4030 0.5680 -0.6928
C 0.9958 2.0079 -0.8702
C 1.8051 2.0976 -2.1705
C -0.1147 3.0594 -0.9927
C 1.9178 2.3889 0.2884
C 1.3747 -0.5146 -1.1829
H -1.3001 -3.7694 -1.2889
H -0.0050 -4.1023 -2.4459
H -1.5368 -3.4440 -3.0104
H -1.0109 -1.4119 -1.9124
H 1.5817 -2.6266 -1.4106
H -0.0346 -3.2243 0.4127
H 1.2913 -2.2112 0.9493
H -1.5391 -1.2611 0.2790
H -0.1830 -1.4652 3.0400
H -2.9819 -2.8674 3.9749
H 0.8184 0.3060 1.4030
H -1.7455 2.2662 2.8645
H -0.2976 1.3026 3.1780
H -1.8804 0.5077 2.9948
H -2.2820 1.8846 -0.0094
H -0.4871 0.5287 -1.3314
H 2.7251 1.5173 -2.1275
H 1.2225 1.7546 -3.0273
H 2.0799 3.1380 -2.3478
H 0.3203 4.0288 -1.2420
H -0.6631 3.1684 -0.0606
H -0.8054 2.7958 -1.7975
H 1.3627 2.4987 1.2191
H 2.7045 1.6461 0.4341
H 2.4029 3.3426 0.0743
H 1.6538 -0.3273 -2.2159
H 2.2885 -0.4804 -0.5805

CN[C@@H]1C[C@@H](/C=N\O)[C@H](N(C)O)[C@@H](C(C)(C)C)C1, C13H27N3O2:

Rotational constants (GHz): 0.446, 0.376, 0.233

45
CN[C@@H]1C[C@@H](/C=N\O)[C@H](N(C)O)[C@@H](C(C)(C)C)C1
C -1.2722 1.8045 -3.6460
N -0.4465 2.3258 -2.5679
C -0.5156 1.5360 -1.3458
C 0.3324 2.1649 -0.2601
C 0.0038 1.5010 1.0855
C -1.2541 2.1098 1.6354
N -1.3538 3.1980 2.2948
O -0.0941 3.7947 2.4780
C -0.1325 -0.0409 0.9794
N 0.3302 -0.7197 2.1972
C -0.3891 -0.3119 3.3935
O 1.6948 -0.3206 2.4217
C 0.5517 -0.5914 -0.2834
C 0.5765 -2.1458 -0.4257
C 0.9976 -2.5205 -1.8528
C -0.7928 -2.7604 -0.1359
C 1.6088 -2.7956 0.5042
C -0.1059 0.0598 -1.5192
H -1.0199 0.7851 -3.9617
H -1.1921 2.4595 -4.5109
H -2.3133 1.8060 -3.3218
H 0.5191 2.3751 -2.8718
H -1.5625 1.5810 -1.0242
H 1.3920 2.0283 -0.4933
H 0.1452 3.2360 -0.2007
H 0.8152 1.7187 1.7779
H -2.2113 1.6252 1.4728
H -0.3147 4.5696 2.9989
H -1.1949 -0.3029 0.9151
H -1.4496 -0.5051 3.2349
H -0.2463 0.7434 3.6412
H -0.0408 -0.9167 4.2266
H 2.1854 -1.1264 2.2369
H 1.5970 -0.2664 -0.2494
H 1.1288 -3.6009 -1.9199
H 1.9483 -2.0516 -2.1160
H 0.2580 -2.2317 -2.5970
H -1.5738 -2.3266 -0.7623
H -0.7675 -3.8322 -0.3390
H -1.0682 -2.6243 0.9093
H 1.2970 -2.7347 1.5440
H 1.7162 -3.8515 0.2513
H 2.5902 -2.3308 0.3789
H -0.9764 -0.5267 -1.8207
H 0.5999 0.0126 -2.3516

CN[C@@H]1C[C@@H](/C=N/c2cnnnc2[Si](C)(C)C)CCN1, C13H24N6Si:

Rotational constants (GHz): 0.447, 0.226, 0.172

44
CN[C@@H]1C[C@@H](/C=N/c2cnnnc2[Si](C)(C)C)CCN1
C -2.8405 -2.0526 1.1171
N -1.6970 -2.7008 0.4856
C -0.4463 -2.0217 0.7443
C 0.6226 -2.5312 -0.2177
C 1.9914 -1.9338 0.1008
C 2.1340 -0.5037 -0.3272
N 1.2716 0.0990 -1.0461
C 1.5729 1.3923 -1.4928
C 2.7816 1.7171 -2.0877
N 3.0569 2.9490 -2.5155
N 2.1509 3.9011 -2.3885
N 0.9537 3.6429 -1.8831
C 0.6222 2.4147 -1.4389
Si -1.1446 2.2392 -0.7565
C -1.9725 0.7826 -1.5780
C -1.0219 2.0105 1.0924
C -2.0457 3.8121 -1.1596
C 2.3302 -2.0988 1.5884
C 1.1823 -1.6158 2.4716
N -0.0973 -2.2294 2.1437
H -2.7301 -2.1091 2.1961
H -2.9391 -0.9953 0.8399
H -3.7511 -2.5751 0.8330
H -1.8412 -2.7492 -0.5143
H -0.5386 -0.9332 0.6191
H 0.3457 -2.2949 -1.2468
H 0.6728 -3.6183 -0.1189
H 2.7563 -2.4689 -0.4751
H 3.0516 0.0044 -0.0046
H 3.5538 0.9758 -2.2516
H -1.4404 -0.1464 -1.3780
H -2.0118 0.9249 -2.6591
H -2.9982 0.6827 -1.2176
H -0.6068 2.9061 1.5571
H -2.0092 1.8362 1.5243
H -0.3895 1.1645 1.3620
H -2.0880 3.9732 -2.2366
H -1.5452 4.6733 -0.7191
H -3.0677 3.7704 -0.7785
H 3.2518 -1.5629 1.8301
H 2.5119 -3.1572 1.7880
H 1.0662 -0.5326 2.3684
H 1.4049 -1.8101 3.5200
H -0.0627 -3.2306 2.3099

CN[C@@H]1C[C@H](/C=N/c2cnnnc2[Si](C)(C)C)CCN1, C13H24N6Si:

Rotational constants (GHz): 0.535, 0.148, 0.134

44
CN[C@@H]1C[C@H](/C=N/c2cnnnc2[Si](C)(C)C)CCN1
C 5.4350 1.7829 0.0281
N 4.2319 1.0296 0.3611
C 3.0096 1.7405 0.0626
C 1.8370 1.0720 0.7746
C 0.5173 1.7443 0.3740
C -0.6131 1.0857 1.0935
N -1.5720 0.5111 0.4829
C -2.5854 -0.0729 1.2533
C -3.2582 0.5988 2.2595
N -4.2257 0.0214 2.9732
N -4.5725 -1.2260 2.7158
N -3.9972 -1.9099 1.7358
C -3.0180 -1.3734 0.9840
Si -2.3119 -2.4637 -0.4039
C -2.6664 -1.6249 -2.0301
C -3.1516 -4.1161 -0.2911
C -0.4706 -2.6434 -0.1462
C 0.3639 1.7496 -1.1397
C 1.5908 2.3896 -1.7842
N 2.8503 1.7753 -1.3823
H 6.3106 1.1995 0.3037
H 5.4584 1.9587 -1.0434
H 5.4852 2.7548 0.5342
H 4.2414 0.7835 1.3417
H 3.0512 2.7951 0.3885
H 1.8161 0.0159 0.4894
H 1.9755 1.1228 1.8588
H 0.5581 2.7818 0.7330
H -0.5581 1.0828 2.1890
H -3.0421 1.6321 2.5014
H -2.2266 -0.6278 -2.0529
H -2.2497 -2.2049 -2.8556
H -3.7400 -1.5301 -2.1961
H -2.9436 -4.5960 0.6647
H -2.8008 -4.7727 -1.0894
H -4.2326 -4.0135 -0.3775
H -0.0586 -3.3508 -0.8682
H 0.0426 -1.6906 -0.2768
H -0.2461 -3.0200 0.8528
H 0.2574 0.7196 -1.4906
H -0.5465 2.2775 -1.4275
H 1.6358 3.4481 -1.5118
H 1.5185 2.3443 -2.8698
H 2.9007 0.8191 -1.7185